## Dissociation curves (calculated, isolated molecules, molecules kept rigid in the shapes that they have in contact, zero with the same shapes far apart, ±0.004 eV)

### ClC(Cl)Cl and C[N+](=O)[O-], Cl···N

distance (Å): energy (eV)
2.93: -0.100
3.13: -0.192
3.33: -0.212
3.53: -0.201
3.73: -0.176
4.03: -0.136
4.33: -0.103
4.83: -0.064
5.33: -0.041
6.33: -0.019
7.33: -0.010
9.33: -0.004

### NCCBS and OC=O, N···H

1.31: -0.186
1.51: -0.545
1.71: -0.621
1.91: -0.581
2.11: -0.500
2.41: -0.373
2.71: -0.268
3.21: -0.153
3.71: -0.089
4.71: -0.035
5.71: -0.015
7.71: -0.005